Bonds broken and formed (calculated, gas phase, 298.15 K, bond dissociation enthalpies in kJ/mol, ±2 kJ/mol)

O=C(O)c1cncc(S)c1 + hydrogen fluoride, F -> O=C(O)c1cncc(F)c1 + hydrogen sulfide, S
Broken: C-S in O=C(O)c1cncc(S)c1 367.8, F-H in hydrogen fluoride, F 570.3
Formed: C-F in O=C(O)c1cncc(F)c1 523.9, S-H in hydrogen sulfide, S 380.5
ΔH = 938.1 - 904.4 = 33.7 kJ/mol

C#Cc1nc(F)cs1 + hydrogen chloride, Cl -> C#Cc1nc(Cl)cs1 + hydrogen fluoride, F
Broken: C-F in C#Cc1nc(F)cs1 531.3, Cl-H in hydrogen chloride, Cl 431.1
Formed: C-Cl in C#Cc1nc(Cl)cs1 404.1, F-H in hydrogen fluoride, F 570.3
ΔH = 962.4 - 974.4 = -12.0 kJ/mol

COC(=O)CN=Cc1ccc([N+](=O)[O-])cc1 + hydrogen sulfide, S -> methanethiol, CS + O=C(O)CN=Cc1ccc([N+](=O)[O-])cc1
Broken: C-O in COC(=O)CN=Cc1ccc([N+](=O)[O-])cc1 370.4, S-H in hydrogen sulfide, S 380.5
Formed: C-S in methanethiol, CS 311.1, O-H in O=C(O)CN=Cc1ccc([N+](=O)[O-])cc1 461.5
ΔH = 750.9 - 772.6 = -21.7 kJ/mol